Calculated geometry and vibrations (gas phase, Å, at the energy minimum)

**C1CC[C@]23CCO[C@@H]2CC[C@@H]3C1, C11H18O**

Harmonic vibrations (cm^-1): 133, 142, 185, 200, 214, 289, 308, 367, 377, 452, 472, 534, 562, 595, 635, 685, 742, 806, 824, 827, 860, 884, 914, 928, 932, 949, 976, 994, 1015, 1027, 1051, 1062, 1080, 1088, 1133, 1149, 1166, 1177, 1190, 1204, 1230, 1238, 1248, 1264, 1282, 1286, 1307, 1316, 1318, 1345, 1362, 1370, 1375, 1382, 1387, 1391, 1413, 1435, 1486, 1490, 1493, 1499, 1501, 1510, 1525, 1529, 2921, 3013, 3018, 3026, 3028, 3042, 3046, 3056, 3060, 3062, 3075, 3079, 3079, 3092, 3092, 3101, 3114, 3128
Zero-point energy: 724.6 kJ/mol
Entropy at 298.15 K (vibrations below 60 cm^-1 counted as 60): 399.3 J/(mol K)
Rotational constants (GHz): 1.526, 0.900, 0.723

30
C1CC[C@]23CCO[C@@H]2CC[C@@H]3C1
H 1.468 0.116 -3.468
C -0.242 -1.477 1.630
H -2.827 0.816 -1.560
C 1.410 -0.513 -1.356
O 0.089 1.241 -2.397
C 1.295 0.504 1.715
H 2.156 -0.126 1.469
H 2.370 -0.514 -0.843
H 1.242 -1.506 -1.775
H -0.950 -0.513 -2.192
H -1.049 -2.003 2.144
H -0.562 0.331 2.771
C -0.712 -1.033 0.249
H 0.571 -2.198 1.502
C 0.269 -0.320 2.483
C -1.957 0.837 -0.908
H 1.669 1.320 2.335
H -0.853 -1.923 -0.371
H 2.137 1.325 -2.362
H -1.853 1.849 -0.521
H -2.195 0.280 1.201
H 0.697 -0.707 3.409
C 0.231 -0.083 -0.490
C -0.692 0.381 -1.599
C 0.674 1.059 0.438
H -0.177 1.684 0.716
H -2.897 -0.886 0.105
C 1.363 0.568 -2.481
C -2.049 -0.218 0.242
H 1.374 1.709 -0.088

**C1CC[C@]23CCO[C@H]2CCC[C@H]3C1, C12H20O**

Harmonic vibrations (cm^-1): 95, 123, 158, 197, 233, 265, 310, 326, 348, 385, 412, 440, 461, 500, 523, 565, 599, 731, 752, 813, 833, 843, 861, 882, 885, 911, 931, 942, 976, 986, 996, 1014, 1026, 1040, 1063, 1082, 1108, 1115, 1125, 1150, 1166, 1175, 1185, 1197, 1225, 1234, 1249, 1269, 1282, 1295, 1302, 1314, 1328, 1344, 1361, 1366, 1374, 1376, 1380, 1382, 1391, 1395, 1403, 1409, 1486, 1490, 1492, 1495, 1497, 1502, 1508, 1517, 1539, 2963, 3015, 3016, 3018, 3019, 3024, 3031, 3033, 3035, 3048, 3063, 3068, 3072, 3074, 3076, 3078, 3080, 3082, 3090, 3126
Zero-point energy: 801.2 kJ/mol
Entropy at 298.15 K (vibrations below 60 cm^-1 counted as 60): 419.4 J/(mol K)
Rotational constants (GHz): 1.163, 0.825, 0.581

33
C1CC[C@]23CCO[C@H]2CCC[C@H]3C1
H 1.368 -0.682 -2.648
C -1.451 1.105 -1.749
H 0.036 -1.669 -0.865
H -0.965 2.077 -1.631
C 0.187 1.430 0.756
H -2.361 -0.334 -0.415
C 0.757 -0.044 -2.006
H -1.102 -0.724 -2.836
H 2.540 -2.222 1.761
O -2.194 1.459 0.529
H 2.519 -1.643 -0.677
H -1.189 -1.700 1.183
H 0.842 1.364 1.622
C 1.877 -1.107 0.026
H 0.743 1.925 -0.039
C -0.337 0.058 0.297
C 0.569 -0.729 -0.660
H -1.273 -0.286 2.219
H -1.091 3.209 0.661
C 1.607 -1.973 1.254
C -1.649 0.494 -0.365
C -0.595 0.229 -2.655
H 1.306 0.894 -1.885
C 0.647 -1.287 2.222
H 0.389 -1.964 3.038
H -0.470 0.707 -3.627
C -0.628 -0.822 1.521
H 1.165 -2.917 0.922
H 1.150 -0.432 2.681
C -1.103 2.202 1.082
H 2.414 -0.199 0.317
H -1.275 2.283 2.155
H -2.430 1.298 -2.188

**C1CC[C@]23CCO[C@@H]2CCC[C@H]3C1, C12H20O**

Harmonic vibrations (cm^-1): 118, 150, 162, 202, 224, 263, 276, 319, 348, 376, 429, 460, 486, 527, 554, 584, 591, 691, 746, 776, 821, 828, 846, 851, 872, 924, 933, 952, 960, 984, 990, 1015, 1030, 1034, 1063, 1086, 1104, 1116, 1132, 1159, 1169, 1178, 1188, 1200, 1232, 1241, 1255, 1273, 1276, 1280, 1296, 1308, 1330, 1351, 1353, 1359, 1368, 1370, 1375, 1384, 1390, 1409, 1440, 1483, 1490, 1493, 1494, 1500, 1508, 1511, 1515, 1523, 1531, 2930, 2952, 3020, 3025, 3030, 3036, 3036, 3041, 3046, 3056, 3059, 3067, 3072, 3073, 3080, 3089, 3091, 3098, 3110, 3129
Zero-point energy: 802.1 kJ/mol
Entropy at 298.15 K (vibrations below 60 cm^-1 counted as 60): 416.2 J/(mol K)
Rotational constants (GHz): 1.075, 0.856, 0.604

33
C1CC[C@]23CCO[C@@H]2CCC[C@H]3C1
H -0.268 -0.899 -3.333
C 1.432 0.998 1.316
H -0.601 -2.439 -0.088
H 2.081 -1.533 -2.673
H 1.937 -1.645 -0.186
H -2.894 -1.865 0.272
C -0.376 -0.229 0.049
H 2.473 1.325 1.285
H 1.757 0.188 -2.619
H 3.019 -0.332 -0.640
H -0.173 -2.089 -2.065
C 0.016 -1.037 -2.289
H -0.126 -1.836 1.499
H 1.349 0.310 2.160
H -0.872 0.867 -1.749
C 0.516 2.238 1.512
H -1.917 -0.514 -1.472
C -0.886 -0.168 -1.397
C -0.722 -1.617 0.612
C -2.219 -1.409 0.992
C -0.946 2.039 1.008
C 1.054 0.323 0.005
H -1.642 2.586 1.642
H -0.780 0.260 2.068
H -2.436 -1.815 1.982
H -1.070 2.407 -0.012
O -2.476 0.010 0.995
C 1.520 -0.765 -2.138
H 0.961 3.084 0.987
C 1.980 -0.669 -0.677
H 0.494 2.502 2.570
C -1.174 0.557 1.083
H 0.992 1.166 -0.699